# Reaction thermochemistry, calculated (gas phase, 298.15 K, ±0.6 kcal/mol)

| reaction | reaction enthalpy (kcal/mol) | Gibbs energy of reaction (kcal/mol) |
| --- | --- | --- |
| C=CCCC(=O)NC + O ⇌ CNC(=O)CCC(C)O | -13.8 | -1.9 |
| C=CCCC(=O)NC + Br ⇌ CNC(=O)CCC(C)Br | -21.4 | -10.0 |
| C=CCNC(=O)CBr + O ⇌ O=C(CBr)NCCCO | -11.3 | 1.0 |
| C=CCNC(=O)CBr + ClCl ⇌ C=CCNC(=O)C(Cl)Br + Cl | -23.5 | -23.0 |
| C=CCNC(=O)CC#N + Br ⇌ CC(Br)CNC(=O)CC#N | -21.1 | -9.7 |
| C=CCNC(=O)CC#N + O ⇌ C=CCN + N#CCC(=O)O | 9.8 | 8.7 |